Conformers, calculated (gas phase, atoms numbered as in the SMILES, hydrogens last, ±0.004 eV)

O=C(CCC(=O)c1cccs1)B(O)O:

{"conformer": "1", "shape": "O1-C2-C3-C4 47°; C2-C3-C4-C5 61°; C3-C4-C5-O6 -9°; C4-C5-C7-C8 177°; O1-C2-B12-O13 175°; hydrogen bond O14-H···O1 2.28 Å", "delta_e_ev": 0.000}
{"conformer": "2", "shape": "O1-C2-C3-C4 -83°; C2-C3-C4-C5 -68°; C3-C4-C5-O6 -88°; C4-C5-C7-C8 8°; O1-C2-B12-O13 3°; hydrogen bond O13-H···O1 2.29 Å", "delta_e_ev": 0.078}
{"conformer": "3", "shape": "O1-C2-C3-C4 113°; C2-C3-C4-C5 -70°; C3-C4-C5-O6 -79°; C4-C5-C7-C8 -170°; O1-C2-B12-O13 177°; hydrogen bond O14-H···O1 2.26 Å", "delta_e_ev": 0.124}
{"conformer": "4", "shape": "O1-C2-C3-C4 -100°; C2-C3-C4-C5 -172°; C3-C4-C5-O6 -93°; C4-C5-C7-C8 -168°; O1-C2-B12-O13 -177°; hydrogen bond O14-H···O1 2.24 Å", "delta_e_ev": 0.243}

O=C(CCC(=O)c1cccs1)Oc1ccccc1:

{"conformer": "1", "shape": "O1-C2-C3-C4 -23°; C2-C3-C4-C5 -64°; C3-C4-C5-O6 -6°; C4-C5-C7-C8 -2°; O1-C2-O12-C13 5°", "delta_e_ev": 0.000}
{"conformer": "2", "shape": "O1-C2-C3-C4 -1°; C2-C3-C4-C5 -179°; C3-C4-C5-O6 0°; C4-C5-C7-C8 1°; O1-C2-O12-C13 0°", "delta_e_ev": 0.046}
{"conformer": "3", "shape": "O1-C2-C3-C4 -16°; C2-C3-C4-C5 -67°; C3-C4-C5-O6 -11°; C4-C5-C7-C8 177°; O1-C2-O12-C13 1°", "delta_e_ev": 0.048}
{"conformer": "4", "shape": "O1-C2-C3-C4 -1°; C2-C3-C4-C5 179°; C3-C4-C5-O6 0°; C4-C5-C7-C8 1°; O1-C2-O12-C13 0°", "delta_e_ev": 0.051}
{"conformer": "5", "shape": "O1-C2-C3-C4 -152°; C2-C3-C4-C5 58°; C3-C4-C5-O6 0°; C4-C5-C7-C8 -178°; O1-C2-O12-C13 8°", "delta_e_ev": 0.067}

O=C(CCC(=O)c1ccncc1)B(O)O:

{"conformer": "1", "shape": "O1-C2-C3-C4 21°; C2-C3-C4-C5 67°; C3-C4-C5-O6 3°; C4-C5-C7-C8 -178°; O1-C2-B13-O14 178°; hydrogen bond O15-H···O1 2.28 Å", "delta_e_ev": 0.000}
{"conformer": "2", "shape": "O1-C2-C3-C4 59°; C2-C3-C4-C5 77°; C3-C4-C5-O6 91°; C4-C5-C7-C8 -16°; O1-C2-B13-O14 1°", "delta_e_ev": 0.169}
{"conformer": "3", "shape": "O1-C2-C3-C4 88°; C2-C3-C4-C5 64°; C3-C4-C5-O6 -104°; C4-C5-C7-C8 12°; O1-C2-B13-O14 178°; hydrogen bond O15-H···O1 2.24 Å", "delta_e_ev": 0.315}
{"conformer": "4", "shape": "O1-C2-C3-C4 -84°; C2-C3-C4-C5 -72°; C3-C4-C5-O6 -93°; C4-C5-C7-C8 11°; O1-C2-B13-O14 -172°", "delta_e_ev": 0.439}